Bond dissociation enthalpies (computed, isolated molecules, 298.15 K, machine-learned potential, ±0.5 kcal/mol):

Oc1cccc(CCC2CC2)c1:

{"bond": "C-O", "radicals_formed": "hydroxyl radical ([OH]) + [c]1cccc(CCC2CC2)c1", "bond_dissociation_enthalpy_kcal_per_mol": 111.3}
{"bond": "C-C", "radicals_formed": "Oc1c[c]ccc1 + [CH2]CC1CC1", "bond_dissociation_enthalpy_kcal_per_mol": 103.1}
{"bond": "C-C", "radicals_formed": "[CH2]c1cccc(O)c1 + [CH2]C1CC1", "bond_dissociation_enthalpy_kcal_per_mol": 74.8}
{"bond": "C-C", "radicals_formed": "[CH2]Cc1cccc(O)c1 + [CH]1CC1", "bond_dissociation_enthalpy_kcal_per_mol": 99.0}
{"bond": "O-H", "radicals_formed": "[O]c1cccc(CCC2CC2)c1 + hydrogen atom ([H])", "bond_dissociation_enthalpy_kcal_per_mol": 87.2}
{"bond": "C-H", "radicals_formed": "Oc1[c]ccc(CCC2CC2)c1 + hydrogen atom ([H])", "bond_dissociation_enthalpy_kcal_per_mol": 113.5}
{"bond": "C-H", "radicals_formed": "Oc1c[c]cc(CCC2CC2)c1 + hydrogen atom ([H])", "bond_dissociation_enthalpy_kcal_per_mol": 112.5}
{"bond": "C-H", "radicals_formed": "Oc1cc[c]c(CCC2CC2)c1 + hydrogen atom ([H])", "bond_dissociation_enthalpy_kcal_per_mol": 113.5}
{"bond": "C-H", "radicals_formed": "Oc1cccc([CH]CC2CC2)c1 + hydrogen atom ([H])", "bond_dissociation_enthalpy_kcal_per_mol": 88.5}
{"bond": "C-H", "radicals_formed": "Oc1cccc(C[CH]C2CC2)c1 + hydrogen atom ([H])", "bond_dissociation_enthalpy_kcal_per_mol": 97.5}
{"bond": "C-H", "radicals_formed": "Oc1cccc(CC[C]2CC2)c1 + hydrogen atom ([H])", "bond_dissociation_enthalpy_kcal_per_mol": 106.2}
{"bond": "C-H", "radicals_formed": "Oc1cccc(CCC2[CH]C2)c1 + hydrogen atom ([H])", "bond_dissociation_enthalpy_kcal_per_mol": 108.7}
{"bond": "C-H", "radicals_formed": "Oc1[c]c(CCC2CC2)ccc1 + hydrogen atom ([H])", "bond_dissociation_enthalpy_kcal_per_mol": 113.3}

Oc1cccc(CCCc2ccccc2)c1:

{"bond": "C-O", "radicals_formed": "hydroxyl radical ([OH]) + [c]1cccc(CCCc2ccccc2)c1", "bond_dissociation_enthalpy_kcal_per_mol": 111.5}
{"bond": "C-C", "radicals_formed": "Oc1c[c]ccc1 + [CH2]CCc1ccccc1", "bond_dissociation_enthalpy_kcal_per_mol": 103.8}
{"bond": "C-C", "radicals_formed": "[CH2]c1cccc(O)c1 + [CH2]Cc1ccccc1", "bond_dissociation_enthalpy_kcal_per_mol": 78.7}
{"bond": "C-C", "radicals_formed": "[CH2]Cc1cccc(O)c1 + benzyl radical ([CH2]c1ccccc1)", "bond_dissociation_enthalpy_kcal_per_mol": 78.6}
{"bond": "C-C", "radicals_formed": "[CH2]CCc1cccc(O)c1 + phenyl radical ([c]1ccccc1)", "bond_dissociation_enthalpy_kcal_per_mol": 103.7}
{"bond": "O-H", "radicals_formed": "[O]c1cccc(CCCc2ccccc2)c1 + hydrogen atom ([H])", "bond_dissociation_enthalpy_kcal_per_mol": 87.2}
{"bond": "C-H", "radicals_formed": "Oc1[c]ccc(CCCc2ccccc2)c1 + hydrogen atom ([H])", "bond_dissociation_enthalpy_kcal_per_mol": 113.6}
{"bond": "C-H", "radicals_formed": "Oc1c[c]cc(CCCc2ccccc2)c1 + hydrogen atom ([H])", "bond_dissociation_enthalpy_kcal_per_mol": 112.5}
{"bond": "C-H", "radicals_formed": "Oc1cc[c]c(CCCc2ccccc2)c1 + hydrogen atom ([H])", "bond_dissociation_enthalpy_kcal_per_mol": 113.3}
{"bond": "C-H", "radicals_formed": "Oc1cccc([CH]CCc2ccccc2)c1 + hydrogen atom ([H])", "bond_dissociation_enthalpy_kcal_per_mol": 88.5}
{"bond": "C-H", "radicals_formed": "Oc1cccc(C[CH]Cc2ccccc2)c1 + hydrogen atom ([H])", "bond_dissociation_enthalpy_kcal_per_mol": 98.2}
{"bond": "C-H", "radicals_formed": "Oc1cccc(CC[CH]c2ccccc2)c1 + hydrogen atom ([H])", "bond_dissociation_enthalpy_kcal_per_mol": 88.9}
{"bond": "C-H", "radicals_formed": "Oc1cccc(CCCc2[c]cccc2)c1 + hydrogen atom ([H])", "bond_dissociation_enthalpy_kcal_per_mol": 112.0}
{"bond": "C-H", "radicals_formed": "Oc1cccc(CCCc2c[c]ccc2)c1 + hydrogen atom ([H])", "bond_dissociation_enthalpy_kcal_per_mol": 112.3}
{"bond": "C-H", "radicals_formed": "Oc1cccc(CCCc2cc[c]cc2)c1 + hydrogen atom ([H])", "bond_dissociation_enthalpy_kcal_per_mol": 112.9}
{"bond": "C-H", "radicals_formed": "Oc1[c]c(CCCc2ccccc2)ccc1 + hydrogen atom ([H])", "bond_dissociation_enthalpy_kcal_per_mol": 113.0}

Oc1cccc(CCF)c1:

{"bond": "C-O", "radicals_formed": "hydroxyl radical ([OH]) + FCCc1c[c]ccc1", "bond_dissociation_enthalpy_kcal_per_mol": 111.5}
{"bond": "C-C", "radicals_formed": "Oc1c[c]ccc1 + [CH2]CF", "bond_dissociation_enthalpy_kcal_per_mol": 103.7}
{"bond": "C-C", "radicals_formed": "[CH2]c1cccc(O)c1 + [CH2]F", "bond_dissociation_enthalpy_kcal_per_mol": 80.0}
{"bond": "C-F", "radicals_formed": "[CH2]Cc1cccc(O)c1 + fluorine atom ([F])", "bond_dissociation_enthalpy_kcal_per_mol": 113.4}
{"bond": "O-H", "radicals_formed": "[O]c1cccc(CCF)c1 + hydrogen atom ([H])", "bond_dissociation_enthalpy_kcal_per_mol": 87.7}
{"bond": "C-H", "radicals_formed": "Oc1[c]ccc(CCF)c1 + hydrogen atom ([H])", "bond_dissociation_enthalpy_kcal_per_mol": 113.6}
{"bond": "C-H", "radicals_formed": "Oc1c[c]cc(CCF)c1 + hydrogen atom ([H])", "bond_dissociation_enthalpy_kcal_per_mol": 112.8}
{"bond": "C-H", "radicals_formed": "Oc1cc[c]c(CCF)c1 + hydrogen atom ([H])", "bond_dissociation_enthalpy_kcal_per_mol": 113.7}
{"bond": "C-H", "radicals_formed": "Oc1cccc([CH]CF)c1 + hydrogen atom ([H])", "bond_dissociation_enthalpy_kcal_per_mol": 89.5}
{"bond": "C-H", "radicals_formed": "Oc1cccc(C[CH]F)c1 + hydrogen atom ([H])", "bond_dissociation_enthalpy_kcal_per_mol": 99.9}
{"bond": "C-H", "radicals_formed": "Oc1[c]c(CCF)ccc1 + hydrogen atom ([H])", "bond_dissociation_enthalpy_kcal_per_mol": 113.4}